Bonds broken and formed (computed, isolated molecules, 298.15 K, bond dissociation enthalpies in kJ/mol, ±1.8 kJ/mol)

O=C1CC(Cl)N1 + C (methane) → CC1CC(=O)N1 + Cl (hydrogen chloride): ΔH -17.3 kJ/mol
  broken: C-Cl in O=C1CC(Cl)N1 351.6, C-H in C (methane) 438.0
  formed: C-C in CC1CC(=O)N1 375.8, Cl-H in Cl (hydrogen chloride) 431.1